One bond to hydrogen stretched or pressed, computed positions (Å) and forces (kcal/mol/Å, ±0.2). Atoms in the order of the SMILES, hydrogens last

molecule,bond,relaxed length (Å),length (Å),"force on H, away from its neighbour (kcal/mol/Å)",energy above the relaxed shape (kcal/mol)
C=C[C@@H]1N[C@H]1c1ccc(C#N)cc1,C3–H17,1.084,0.997,87.3,3.5
N#CCSCCN,C3–H9,1.085,1.193,-61.5,3.6

C=C[C@@H]1N[C@H]1c1ccc(C#N)cc1

Positions:
C1 -1.480 -1.971 -3.477
C2 -1.336 -0.789 -2.877
C3 -0.261 -0.438 -1.924
N4 0.671 -1.434 -1.409
C5 -0.346 -0.890 -0.500
C6 0.123 -0.030 0.610
C7 -0.747 0.293 1.651
C8 -0.343 1.129 2.680
C9 0.951 1.651 2.674
C10 1.377 2.520 3.733
N11 1.720 3.224 4.587
C12 1.832 1.327 1.640
C13 1.418 0.491 0.616
H14 -0.777 -2.780 -3.333
H15 -2.307 -2.156 -4.144
H16 -2.051 0.000 -3.079
H17 0.162 0.454 -2.066
H18 0.391 -2.362 -1.707
H19 -1.196 -1.523 -0.274
H20 -1.749 -0.116 1.656
H21 -1.018 1.378 3.486
H22 2.836 1.730 1.650
H23 2.096 0.216 -0.180

Forces:
C1 -0.3 1.6 0.5
C2 -1.0 -2.3 -0.1
C3 -36.6 -74.3 10.6
N4 0.6 -1.5 0.4
C5 -0.9 -1.8 0.3
C6 0.1 0.8 0.4
C7 -0.2 -0.6 -0.7
C8 -0.6 0.2 0.9
C9 0.9 0.3 0.0
C10 -0.2 -0.3 -0.4
N11 0.0 0.0 0.1
C12 0.4 0.6 0.3
C13 0.3 -0.3 -0.2
H14 0.3 -0.4 0.1
H15 0.0 -0.1 -0.3
H16 0.2 0.0 -0.1
H17 37.3 78.0 -12.1
H18 0.0 0.3 0.3
H19 0.2 -0.1 0.0
H20 0.0 0.1 0.0
H21 0.3 -0.1 -0.3
H22 -0.5 -0.3 0.0
H23 -0.1 0.1 0.2

N#CCSCCN

Positions:
N1 -1.952 0.748 2.022
C2 -1.950 0.189 1.009
C3 -1.858 -0.497 -0.273
S4 -0.568 -1.776 -0.261
C5 0.838 -0.901 0.461
C6 1.510 0.128 -0.431
N7 0.628 1.271 -0.660
H8 -2.791 -1.016 -0.482
H9 -1.634 0.312 -1.120
H10 1.541 -1.700 0.698
H11 0.525 -0.455 1.406
H12 2.463 0.402 0.037
H13 1.734 -0.327 -1.395
H14 0.471 1.767 0.208
H15 1.063 1.926 -1.295

Forces:
N1 0.1 0.2 0.7
C2 0.5 0.5 -3.3
C3 11.3 36.9 -40.3
S4 -0.8 1.8 -0.2
C5 0.4 -0.1 -0.4
C6 -0.6 -0.8 -0.1
N7 0.8 0.3 -0.9
H8 0.3 1.1 -1.2
H9 -12.0 -40.8 44.4
H10 -0.2 0.2 0.0
H11 -0.1 0.0 0.3
H12 0.3 0.2 0.0
H13 0.1 0.2 0.1
H14 -0.1 0.3 0.4
H15 0.0 -0.1 0.3